Geometry (computed, isolated molecules, Å, at the energy minimum)

18
C5H8O4S
O -0.99 -1.13 -0.45
O -0.95 1.29 1.64
H 0.14 -1.10 3.42
C -0.70 -0.82 2.79
C 0.56 1.02 -0.96
H -1.55 -0.53 3.38
H -1.03 -1.18 -3.33
C -0.31 0.30 1.88
O 1.82 0.34 -0.83
S -0.92 0.05 -1.33
O 0.90 0.06 1.31
H 0.65 -1.10 -2.70
H -0.95 -1.67 2.15
C -0.26 -0.54 -2.90
H -0.08 0.31 -3.56
H 0.58 1.94 -1.53
C 1.27 0.95 0.32
H 1.81 1.81 0.69

Structure: CC(=O)O[C@H]1O[C@H]1[S@@](C)=O

18
C5H8O4S
O 0.74 -0.42 0.72
H 0.91 -0.11 3.23
C -0.37 -0.14 -0.10
O -0.10 0.03 -1.45
H -0.63 -0.04 -4.00
H -1.27 -0.69 0.14
S -0.77 1.27 2.29
C -0.26 -1.10 -2.20
H -0.09 -1.73 -4.22
H 0.21 1.05 4.41
O -0.61 -2.15 -1.74
C 0.59 0.92 3.40
H 1.40 1.62 3.21
H 1.06 -0.45 -3.73
H 0.76 1.69 0.40
O -1.77 0.19 2.47
C 0.16 0.88 0.79
C 0.04 -0.82 -3.64

Structure: CC(=O)O[C@H]1O[C@@H]1[S@](C)=O

29
C12H15NO
H -1.69 1.05 2.87
C -0.45 0.40 -0.22
H -0.14 -2.16 2.43
H -0.66 0.97 -3.12
H 1.93 -3.52 0.41
C -0.64 2.46 1.62
H 0.70 -0.08 -2.77
C -1.18 1.21 1.92
H 2.09 3.39 -1.14
H 0.91 1.27 -3.88
C -0.10 -2.94 0.55
C -1.65 -1.19 1.31
C 0.12 1.63 -0.52
H 2.25 2.91 -2.92
C 0.81 1.84 -1.82
C 1.76 2.77 -1.97
C -1.09 0.18 1.00
H -0.73 3.27 2.33
C 1.04 -3.84 0.94
O -0.53 -2.90 -0.59
H 0.39 3.65 0.18
C 0.42 0.95 -2.96
H -0.39 -0.42 -0.92
H 0.80 -4.85 0.61
C -0.00 2.67 0.41
H -2.30 -1.14 2.19
H 1.23 -3.85 2.01
N -0.62 -2.18 1.56
H -2.24 -1.55 0.47

Structure: C=C(C)c1cccc(CNC(C)=O)c1

31
C9H11F2N3O4S2
N 0.64 -3.54 2.48
C 0.73 2.90 -0.98
O -0.43 1.01 -0.16
H 3.42 2.04 -3.00
H 0.59 3.86 -1.48
F 0.87 1.66 -2.98
H -1.11 2.11 -1.76
N -2.00 -2.10 0.54
C -1.46 0.15 -0.24
C -1.12 -1.09 0.48
C 2.87 2.71 -2.34
S -1.71 3.37 0.18
H 1.49 2.05 1.08
C -0.20 -2.71 1.68
O -2.49 0.35 -0.82
C -2.20 -4.29 1.48
F 1.12 -0.72 1.37
H 1.85 1.10 -1.33
H -2.37 -4.44 2.54
H -1.66 -5.14 1.08
C 0.03 -1.44 1.19
N -1.45 -3.06 1.25
O 0.21 -4.64 2.80
H 2.61 3.61 -2.90
O 1.73 -3.08 2.78
H -3.14 -4.15 0.95
H -2.85 2.88 -0.33
S 1.54 3.30 0.59
C 1.62 2.02 -1.85
H 3.51 2.98 -1.50
C -0.65 2.29 -0.80

Structure: C[C@H](F)[C@H](S)[C@H](S)OC(=O)c1nn(C)c([N+](=O)[O-])c1F

22
C7H12O3
H 0.90 -2.43 0.07
C 1.80 -0.63 -0.63
H -1.75 2.02 2.14
H -0.89 -0.69 -0.30
H 1.36 -0.03 -3.72
C -0.39 -0.81 0.65
O 0.44 -1.60 -2.37
H 1.56 -1.42 1.35
O 1.77 0.13 -2.86
C 1.24 -0.77 -2.02
H -0.98 -1.52 1.23
C -2.08 1.81 0.09
H 2.83 -1.00 -0.67
C 1.00 -1.40 0.41
H -3.10 2.23 0.03
H 1.87 0.43 -0.40
H -2.51 0.52 1.70
C -1.71 1.21 1.41
C -0.35 0.52 1.40
H -0.02 0.35 2.43
O -1.34 1.88 -0.86
H 0.37 1.19 0.94

Structure: O=CCCCCCC(=O)O